**Computed conformers of C=C(C)[C@H](C=O)C[S@@](C)=O (isolated molecules, atoms numbered as in the SMILES, hydrogens last, ±0.1 kcal/mol)**

conformer: shape | energy above the lowest (kcal/mol)
- 1: C1-C2-C4-C5 -109°; C2-C4-C5-O6 -119°; C2-C4-C7-S8 -63°; C4-C7-S8-C9 -169° | 0.00
- 2: C1-C2-C4-C5 -115°; C2-C4-C5-O6 -120°; C2-C4-C7-S8 -140°; C4-C7-S8-C9 -69° | 0.38
- 3: C1-C2-C4-C5 51°; C2-C4-C5-O6 -120°; C2-C4-C7-S8 -60°; C4-C7-S8-C9 -168° | 0.38
- 4: C1-C2-C4-C5 -106°; C2-C4-C5-O6 -91°; C2-C4-C7-S8 -171°; C4-C7-S8-C9 -116° | 0.80